Calculated vibrations (gas phase, harmonic):

**CC(C)CCc1cccc(C(C)C)c1, C14H22**

Harmonic vibrations (cm^-1): 18, 37, 48, 66, 120, 143, 184, 208, 232, 235, 250, 264, 294, 307, 325, 372, 375, 414, 450, 468, 494, 543, 565, 643, 716, 720, 773, 809, 844, 890, 913, 918, 926, 930, 933, 941, 972, 974, 992, 997, 1016, 1038, 1087, 1105, 1130, 1141, 1151, 1168, 1187, 1200, 1211, 1223, 1266, 1271, 1309, 1340, 1345, 1352, 1358, 1378, 1389, 1399, 1401, 1406, 1420, 1421, 1478, 1482, 1491, 1493, 1497, 1500, 1502, 1508, 1511, 1513, 1519, 1528, 1636, 1655, 3012, 3022, 3023, 3029, 3030, 3032, 3034, 3038, 3057, 3085, 3094, 3099, 3103, 3108, 3108, 3112, 3114, 3116, 3156, 3166, 3172, 3195
Zero-point energy: 8.879 eV
Entropy at 298.15 K (vibrations below 60 cm^-1 counted as 60): 515.2 J/(mol K)
Rotational constants (GHz): 0.993, 0.401, 0.341

**CC(C)CCc1cccc(C(F)(F)F)c1, C12H15F3**

Harmonic vibrations (cm^-1): 8, 18, 45, 61, 127, 140, 176, 209, 234, 247, 288, 325, 333, 356, 374, 414, 425, 446, 485, 516, 569, 587, 658, 670, 716, 750, 775, 817, 846, 898, 922, 930, 932, 940, 972, 995, 1001, 1018, 1037, 1096, 1103, 1139, 1150, 1175, 1190, 1199, 1208, 1222, 1227, 1271, 1324, 1344, 1348, 1352, 1370, 1382, 1400, 1407, 1423, 1480, 1483, 1492, 1500, 1503, 1512, 1519, 1530, 1644, 1663, 3013, 3022, 3025, 3030, 3044, 3059, 3092, 3097, 3102, 3111, 3115, 3172, 3190, 3198, 3217
Zero-point energy: 6.720 eV
Entropy at 298.15 K (vibrations below 60 cm^-1 counted as 60): 506.5 J/(mol K)
Rotational constants (GHz): 0.942, 0.328, 0.285

**CC(C)CCc1cccc(CN)c1, C12H19N**

Harmonic vibrations (cm^-1): 19, 33, 56, 62, 128, 149, 195, 220, 240, 250, 294, 323, 329, 374, 402, 416, 447, 484, 526, 559, 650, 718, 733, 775, 809, 857, 886, 893, 910, 922, 928, 931, 961, 971, 992, 1000, 1017, 1035, 1096, 1100, 1132, 1150, 1156, 1178, 1190, 1201, 1222, 1269, 1275, 1325, 1342, 1343, 1365, 1372, 1383, 1392, 1399, 1406, 1421, 1477, 1482, 1492, 1498, 1499, 1502, 1512, 1519, 1525, 1636, 1654, 1666, 3011, 3023, 3024, 3030, 3041, 3052, 3057, 3089, 3095, 3099, 3101, 3109, 3114, 3142, 3166, 3174, 3196, 3489, 3572
Zero-point energy: 7.827 eV
Entropy at 298.15 K (vibrations below 60 cm^-1 counted as 60): 491.9 J/(mol K)
Rotational constants (GHz): 1.419, 0.396, 0.362

**CC(C)CCc1cccc([N+](=O)[O-])c1, C11H15NO2**

Harmonic vibrations (cm^-1): 18, 40, 50, 65, 147, 167, 191, 217, 239, 263, 294, 363, 375, 404, 415, 433, 465, 500, 545, 595, 682, 700, 748, 778, 800, 824, 875, 909, 926, 932, 940, 950, 973, 996, 1005, 1018, 1038, 1096, 1120, 1134, 1151, 1182, 1200, 1221, 1240, 1271, 1320, 1339, 1348, 1362, 1381, 1387, 1400, 1407, 1424, 1475, 1482, 1492, 1500, 1503, 1512, 1519, 1521, 1591, 1633, 1669, 3014, 3022, 3026, 3030, 3046, 3060, 3096, 3099, 3104, 3111, 3116, 3176, 3204, 3220, 3238
Zero-point energy: 6.653 eV
Entropy at 298.15 K (vibrations below 60 cm^-1 counted as 60): 487.3 J/(mol K)
Rotational constants (GHz): 1.084, 0.397, 0.336

**CC(C)c1cccc(CCC(N)=O)c1, C12H17NO**

Harmonic vibrations (cm^-1): 25, 30, 44, 54, 110, 135, 160, 218, 236, 265, 303, 311, 338, 342, 370, 435, 468, 473, 530, 540, 566, 579, 647, 714, 720, 723, 802, 812, 856, 915, 922, 928, 935, 974, 978, 985, 990, 1017, 1032, 1088, 1104, 1113, 1140, 1166, 1182, 1191, 1213, 1225, 1265, 1304, 1324, 1346, 1351, 1362, 1384, 1402, 1414, 1421, 1477, 1485, 1493, 1497, 1498, 1510, 1514, 1529, 1631, 1636, 1655, 1764, 3028, 3033, 3034, 3050, 3057, 3103, 3104, 3109, 3110, 3114, 3117, 3164, 3169, 3172, 3194, 3595, 3732
Zero-point energy: 7.318 eV
Entropy at 298.15 K (vibrations below 60 cm^-1 counted as 60): 501.3 J/(mol K)
Rotational constants (GHz): 0.889, 0.528, 0.408

**CC(C)c1cccc(CCC2CC2)c1, C14H20**

Harmonic vibrations (cm^-1): 20, 36, 44, 72, 121, 135, 178, 208, 233, 259, 278, 304, 326, 356, 385, 443, 469, 489, 540, 566, 646, 715, 722, 761, 787, 810, 832, 854, 895, 904, 918, 920, 932, 948, 950, 974, 991, 1015, 1022, 1043, 1046, 1073, 1094, 1109, 1138, 1141, 1152, 1168, 1185, 1199, 1204, 1211, 1230, 1266, 1276, 1311, 1344, 1352, 1355, 1360, 1385, 1401, 1420, 1432, 1472, 1478, 1486, 1492, 1495, 1496, 1508, 1513, 1519, 1528, 1636, 1655, 3021, 3030, 3032, 3034, 3036, 3065, 3085, 3103, 3109, 3114, 3117, 3136, 3144, 3157, 3163, 3165, 3172, 3194, 3223, 3237
Zero-point energy: 8.280 eV
Entropy at 298.15 K (vibrations below 60 cm^-1 counted as 60): 498.6 J/(mol K)
Rotational constants (GHz): 0.926, 0.440, 0.346